**Calculated enthalpies of isomers (gas phase, 298.15 K)**

**C17H31NO3 (±0.013 eV)**

isomer	ΔH relative to the lowest isomer listed (eV)
CCO[C@]12CCC[C@H](OC)[C@@H]1CCC[C@@H](/C=N\O)[C@@H]2CC	0.351
CCO[C@]12CCC[C@@H](OC)[C@H]1CCC[C@H](/C=N/O)[C@@H]2CC	0.000
CCO[C@]12CCC[C@H](OC)[C@@H]1CCC[C@H](/C=N\O)[C@H]2CC	0.225
CCO[C@]12CCC[C@H](OC)[C@@H]1CCC[C@H](/C=N/O)[C@H]2CC	0.249

**C11H8ClF3O2 (±0.03 eV)**

isomer	ΔH relative to the lowest isomer listed (eV)
O=C1OC[C@H](c2ccc(C(F)(F)F)cc2)[C@H]1Cl	0.087
O=C(/C=C/[C@H](O)c1ccc(Cl)cc1)C(F)(F)F	1.265
O=C1OC[C@H](c2ccc(Cl)cc2)[C@H]1C(F)(F)F	0.000
O=C(/C=C\[C@H](O)C(F)(F)F)c1ccc(Cl)cc1	0.914

**C11H22N2OS (±0.011 eV)**

isomer	ΔH relative to the lowest isomer listed (eV)
C1CSCN[C@H](CC[C@H]2CCNCO2)C1	0.000
C1CSCN[C@H](CC[C@@H]2CCNCO2)C1	0.043

**C8H11BO (±0.02 eV)**

isomer	ΔH relative to the lowest isomer listed (eV)
BCc1ccc(OC)cc1	0.764
B(Cc1ccco1)C1CC1	1.282
Cc1ccc(BCO)cc1	0.000
OCBCc1ccccc1	0.176
C=C(C)BCc1ccco1	1.055
B(CC1CC1)c1ccco1	1.273
C=C(C)CBc1ccco1	0.804

**C7H12OS (±0.008 eV)**

isomer	ΔH relative to the lowest isomer listed (eV)
S[C@]12CCCO[C@@H]1CC2	0.417
S[C@]12CCCO[C@H]1CC2	0.000

**C5H5Br (±0.007 eV)**

isomer	ΔH relative to the lowest isomer listed (eV)
C#CC/C=C/Br	0.000
C#CC/C=C\Br	0.009